**Computed bond dissociation enthalpy by substituent (isolated molecules, 298.15 K, machine-learned potential, ±2 kJ/mol)**

| substituent | molecule | product | bond dissociation enthalpy (kJ/mol) |
| --- | --- | --- | --- |
| H | O=[N+]([O-])CCc1ccccc1 | O=[N+]([O-])CCc1[c]cccc1 + [H] | 470.3 |
| hydroxymethyl | O=[N+]([O-])CCc1cccc(CO)c1 | O=[N+]([O-])CCc1[c]ccc(CO)c1 + [H] | 471.4 |
| carbamoyl | NC(=O)c1cccc(CC[N+](=O)[O-])c1 | NC(=O)c1cc[c]c(CC[N+](=O)[O-])c1 + [H] | 471.5 |
| tert-butyl | CC(C)(C)c1cccc(CC[N+](=O)[O-])c1 | CC(C)(C)c1cc[c]c(CC[N+](=O)[O-])c1 + [H] | 471.5 |
| acetyl | CC(=O)c1cccc(CC[N+](=O)[O-])c1 | CC(=O)c1cc[c]c(CC[N+](=O)[O-])c1 + [H] | 471.6 |
| aminomethyl | NCc1cccc(CC[N+](=O)[O-])c1 | NCc1cc[c]c(CC[N+](=O)[O-])c1 + [H] | 471.7 |
| methyl | Cc1cccc(CC[N+](=O)[O-])c1 | Cc1cc[c]c(CC[N+](=O)[O-])c1 + [H] | 471.8 |
| ethyl | CCc1cccc(CC[N+](=O)[O-])c1 | CCc1cc[c]c(CC[N+](=O)[O-])c1 + [H] | 471.8 |
| vinyl | C=Cc1cccc(CC[N+](=O)[O-])c1 | C=Cc1cc[c]c(CC[N+](=O)[O-])c1 + [H] | 472.0 |
| phenyl | O=[N+]([O-])CCc1cccc(-c2ccccc2)c1 | O=[N+]([O-])CCc1[c]ccc(-c2ccccc2)c1 + [H] | 472.0 |
| methylsulfonyl | CS(=O)(=O)c1cccc(CC[N+](=O)[O-])c1 | CS(=O)(=O)c1cc[c]c(CC[N+](=O)[O-])c1 + [H] | 472.1 |
| cyclopropyl | O=[N+]([O-])CCc1cccc(C2CC2)c1 | O=[N+]([O-])CCc1[c]ccc(C2CC2)c1 + [H] | 472.5 |
| methoxycarbonyl | COC(=O)c1cccc(CC[N+](=O)[O-])c1 | COC(=O)c1cc[c]c(CC[N+](=O)[O-])c1 + [H] | 472.6 |
| formyl | O=Cc1cccc(CC[N+](=O)[O-])c1 | O=Cc1cc[c]c(CC[N+](=O)[O-])c1 + [H] | 472.7 |
| ethynyl | C#Cc1cccc(CC[N+](=O)[O-])c1 | C#Cc1cc[c]c(CC[N+](=O)[O-])c1 + [H] | 472.8 |
| trifluoromethyl | O=[N+]([O-])CCc1cccc(C(F)(F)F)c1 | O=[N+]([O-])CCc1[c]ccc(C(F)(F)F)c1 + [H] | 473.7 |
| acetoxy | CC(=O)Oc1cccc(CC[N+](=O)[O-])c1 | CC(=O)Oc1cc[c]c(CC[N+](=O)[O-])c1 + [H] | 473.8 |
| cyano | N#Cc1cccc(CC[N+](=O)[O-])c1 | N#Cc1cc[c]c(CC[N+](=O)[O-])c1 + [H] | 473.9 |
| acetamido | CC(=O)Nc1cccc(CC[N+](=O)[O-])c1 | CC(=O)Nc1cc[c]c(CC[N+](=O)[O-])c1 + [H] | 474.6 |
| hydroxy | O=[N+]([O-])CCc1cccc(O)c1 | O=[N+]([O-])CCc1[c]ccc(O)c1 + [H] | 475.3 |

| substituent | molecule | product | bond dissociation enthalpy (kJ/mol) |
| --- | --- | --- | --- |
| hydroxymethyl | CC(=O)NCNC(=O)OCCO | CC(=O)NC[N]C(=O)OCCO + [H] | 447.8 |
| carbamoyl | CC(=O)NCNC(=O)OCC(N)=O | CC(=O)NC[N]C(=O)OCC(N)=O + [H] | 452.8 |
| methoxycarbonyl | COC(=O)COC(=O)NCNC(C)=O | COC(=O)COC(=O)[N]CNC(C)=O + [H] | 460.4 |
| tert-butyl | CC(=O)NCNC(=O)OCC(C)(C)C | CC(=O)NC[N]C(=O)OCC(C)(C)C + [H] | 461.7 |
| dimethylamino | CC(=O)NCNC(=O)OCN(C)C | CC(=O)NC[N]C(=O)OCN(C)C + [H] | 463.4 |
| amino | CC(=O)NCNC(=O)OCN | CC(=O)NC[N]C(=O)OCN + [H] | 464.5 |
| ethyl | CCCOC(=O)NCNC(C)=O | CCCOC(=O)[N]CNC(C)=O + [H] | 464.5 |
| methyl | CCOC(=O)NCNC(C)=O | CCOC(=O)[N]CNC(C)=O + [H] | 464.9 |
| isopropyl | CC(=O)NCNC(=O)OCC(C)C | CC(=O)NC[N]C(=O)OCC(C)C + [H] | 465.2 |
| H | COC(=O)NCNC(C)=O | COC(=O)[N]CNC(C)=O + [H] | 465.4 |
| cyclopropyl | CC(=O)NCNC(=O)OCC1CC1 | CC(=O)NC[N]C(=O)OCC1CC1 + [H] | 465.6 |
| cyano | CC(=O)NCNC(=O)OCC#N | CC(=O)NC[N]C(=O)OCC#N + [H] | 466.0 |
| vinyl | C=CCOC(=O)NCNC(C)=O | C=CCOC(=O)[N]CNC(C)=O + [H] | 466.1 |
| ethynyl | C#CCOC(=O)NCNC(C)=O | C#CCOC(=O)[N]CNC(C)=O + [H] | 467.4 |
| mercapto | CC(=O)NCNC(=O)OCS | CC(=O)NC[N]C(=O)OCS + [H] | 467.8 |
| trifluoromethyl | CC(=O)NCNC(=O)OCC(F)(F)F | CC(=O)NC[N]C(=O)OCC(F)(F)F + [H] | 467.9 |
| chloro | CC(=O)NCNC(=O)OCCl | CC(=O)NC[N]C(=O)OCCl + [H] | 468.0 |
| fluoro | CC(=O)NCNC(=O)OCF | CC(=O)NC[N]C(=O)OCF + [H] | 469.7 |
| methoxy | COCOC(=O)NCNC(C)=O | COCOC(=O)[N]CNC(C)=O + [H] | 469.9 |
| nitro | CC(=O)NCNC(=O)OC[N+](=O)[O-] | CC(=O)NC[N]C(=O)OC[N+](=O)[O-] + [H] | 470.0 |